**Proton affinities, computed (gas phase, 298.15 K, machine-learned potential, ±0.02 eV)**

C=Cc1cccc(C(=O)OCC=O)c1

| ion formed | atom | proton affinity (eV) |
| --- | --- | --- |
| C=Cc1cccc(C(=[OH+])OCC=O)c1 | O | 8.777 |

C[Si](C)(CO)n1cnnn1

| ion formed | atom | proton affinity (eV) |
| --- | --- | --- |
| C[Si](C)(CO)n1c[nH+]nn1 | N | 9.534 |
| C[Si](C)(CO)n1cn[nH+]n1 | N | 9.436 |
| C[Si](C)(CO)n1cnn[nH+]1 | N | 9.135 |

C=CCCc1cccc(S)c1

| ion formed | atom | proton affinity (eV) |
| --- | --- | --- |
| C=CCCc1cccc([SH2+])c1 | S | 8.300 |

CN(C)CC(=O)NCS(C)(=O)=O

| ion formed | atom | proton affinity (eV) |
| --- | --- | --- |
| C[NH+](C)CC(=O)NCS(C)(=O)=O | N | 9.825 |

N#CCCOC=CC(F)F

| ion formed | atom | proton affinity (eV) |
| --- | --- | --- |
| [NH+]#CCCOC=CC(F)F | N | 8.128 |
| N#CCC[OH+]C=CC(F)F | O | 7.693 |

O=[N+]([O-])c1ccnc([N+](=O)[O-])n1

| ion formed | atom | proton affinity (eV) |
| --- | --- | --- |
| O=[N+]([O-])c1cc[nH+]c([N+](=O)[O-])n1 | N | 8.182 |
| O=[N+]([O-])c1ccnc([N+](=O)[O-])[nH+]1 | N | 8.150 |

CSCOC(=O)C(O)CN

| ion formed | atom | proton affinity (eV) |
| --- | --- | --- |
| CSCOC(=O)C(O)C[NH3+] | N | 9.797 |
| C[SH+]COC(=O)C(O)CN | S | 8.591 |

CS(=O)(=O)c1ccc(C(=O)OC2CCOC2)nc1

| ion formed | atom | proton affinity (eV) |
| --- | --- | --- |
| CS(=O)(=O)c1ccc(C(=O)OC2CCOC2)[nH+]c1 | N | 9.482 |
| CS(=O)(=O)c1ccc(C(=[OH+])OC2CCOC2)nc1 | O | 8.989 |
| CS(=O)(=O)c1ccc(C(=O)[OH+]C2CCOC2)nc1 | O | 8.402 |
| CS(=O)(=[OH+])c1ccc(C(=O)OC2CCOC2)nc1 | O | 8.276 |

CSCNC1CCCO1

| ion formed | atom | proton affinity (eV) |
| --- | --- | --- |
| CSC[NH2+]C1CCCO1 | N | 9.708 |
| C[SH+]CNC1CCCO1 | S | 8.914 |

OCC(Cc1ccns1)Cc1cnccc1Cl

| ion formed | atom | proton affinity (eV) |
| --- | --- | --- |
| OCC(Cc1ccns1)Cc1c[nH+]ccc1Cl | N | 9.880 |
| OCC(Cc1cc[nH+]s1)Cc1cnccc1Cl | N | 9.543 |
| [OH2+]CC(Cc1ccns1)Cc1cnccc1Cl | O | 8.645 |